# Geometry (calculated, gas phase, Å, at the energy minimum)

## CC(C)[C@H]1C[C@H](N(C)C)OC1=O, C9H17NO2

29
CC(C)[C@H]1C[C@H](N(C)C)OC1=O C9H17NO2
N 1.841 -1.679 -0.627
O -1.534 -0.522 1.789
C 1.520 -0.524 0.143
C -0.645 0.511 -0.242
C -0.877 2.631 1.145
C -0.625 -0.315 1.035
H 0.998 0.492 -1.702
H -3.230 1.201 -0.955
H -3.361 2.665 0.021
H 2.929 -3.451 -0.504
C -2.871 1.694 -0.051
H 3.399 -2.209 0.660
H -0.058 -2.653 -0.631
H 1.075 -3.120 -1.907
H 1.915 -3.143 0.920
C 2.552 -2.677 0.161
C 0.712 -2.280 -1.319
H -1.202 -0.081 -0.973
H 1.242 1.552 -0.322
C -1.357 1.864 -0.083
H -1.096 2.444 -0.974
H -1.323 3.625 1.163
O 0.607 -0.827 1.245
H 0.259 -1.567 -2.004
H -3.167 1.092 0.806
H 0.206 2.757 1.158
H 2.435 -0.190 0.626
H -1.171 2.113 2.057
C 0.826 0.596 -0.634

Rotational constants (GHz): 1.900, 0.570, 0.551

## CC(C)[C@H]1C[C@H](O)C(=O)O1, C7H12O3

22
CC(C)[C@H]1C[C@H](O)C(=O)O1 C7H12O3
C -1.567 -1.503 0.839
H 0.773 -0.076 -2.140
C 1.316 -0.775 -0.167
H 2.256 -0.884 0.373
H -1.404 -1.570 1.916
O 0.706 1.464 0.272
C 0.337 0.100 0.624
C -1.138 -0.134 0.322
H -1.270 -0.106 -0.765
H -3.049 0.781 0.734
C -1.996 0.958 0.950
H -1.026 -2.320 0.364
O 2.830 -0.144 -1.978
C 1.571 0.065 -1.400
H -2.629 -1.657 0.655
H -1.872 0.958 2.035
H -1.726 1.943 0.579
H 3.107 0.702 -2.348
C 1.438 1.475 -0.854
H 0.919 -1.762 -0.384
H 0.497 0.026 1.700
O 1.927 2.460 -1.329

Rotational constants (GHz): 2.434, 0.923, 0.731